Electron affinities of radicals, calculated (gas phase, 298.15 K, ±0.5 kcal/mol)

{"radical": "[CH2]C(=O)OC1CCN1", "anion": "[CH2-]C(=O)OC1CCN1", "electron_affinity_kcal_per_mol": 42.6}
{"radical": "CC1CC[N]1", "anion": "CC1CC[N-]1", "electron_affinity_kcal_per_mol": 15.1}
{"radical": "COC(=O)[C]1CCN1", "anion": "COC(=O)[C-]1CCN1", "electron_affinity_kcal_per_mol": 19.6}
{"radical": "COC(=O)C1CC[N]1", "anion": "COC(=O)C1CC[N-]1", "electron_affinity_kcal_per_mol": 25.4}